Calculated positions (Å) and forces (kcal/mol/Å, ±0.2), distorted molecules. Atoms in the order of the SMILES, hydrogens last

# CO/C(=C\Cl)C1CC1

Energy above the relaxed shape: 10.5 kcal/mol

atom,x (Å),y (Å),z (Å),Fx (kcal/mol/Å),Fy (kcal/mol/Å),Fz (kcal/mol/Å)
C1,-1.064,0.044,1.918,51.5,-17.5,-11.4
O2,-0.919,0.689,0.643,28.7,-14.9,-6.2
C3,0.415,0.613,0.170,9.0,90.7,69.4
C4,1.371,1.504,0.693,-53.1,-49.5,-16.7
Cl5,1.118,2.585,2.027,-0.2,-7.8,-13.0
C6,0.679,-0.232,-0.942,-26.7,-5.7,-34.3
C7,-0.127,-1.456,-1.110,-1.5,-55.6,-19.3
C8,-0.404,-0.332,-2.066,-12.1,8.0,36.8
H9,-2.077,0.001,2.156,-37.9,4.0,6.4
H10,-0.669,-1.000,1.878,-6.5,14.3,-2.2
H11,-0.487,0.565,2.681,-4.4,2.3,0.2
H12,2.363,1.438,0.316,13.9,4.5,-1.4
H13,1.655,-0.215,-1.346,21.8,-2.1,-0.2
H14,-0.891,-1.728,-0.365,10.8,11.0,-10.2
H15,0.381,-2.369,-1.529,-11.2,26.3,12.2
H16,-0.069,-0.361,-3.078,5.8,-3.9,-7.4
H17,-1.331,0.220,-1.878,11.9,-4.1,-2.8

# S[C@H]1CC[C@H]([C@@H]2CO2)C1

Energy above the relaxed shape: 70.4 kcal/mol

atom,x (Å),y (Å),z (Å),Fx (kcal/mol/Å),Fy (kcal/mol/Å),Fz (kcal/mol/Å)
S1,2.880,-0.009,0.898,15.7,21.4,18.7
C2,1.169,-0.030,1.524,18.7,93.4,126.0
C3,0.427,1.414,1.065,-0.6,-132.1,-11.7
C4,0.161,0.987,-0.381,-10.4,105.6,-39.2
C5,0.188,-0.514,-0.423,-30.2,-1.4,-146.4
C6,-1.143,-0.979,-1.132,53.5,-7.9,65.6
C7,-2.026,-0.336,-2.031,-50.1,-15.8,-31.4
O8,-2.312,-0.421,-0.580,-18.4,10.8,-29.4
C9,0.467,-1.113,0.892,-152.2,130.5,8.7
H10,3.361,1.148,1.532,-16.2,-28.4,-13.5
H11,1.121,-0.089,2.776,11.2,0.9,-75.3
H12,1.094,2.184,1.111,30.5,50.2,16.5
H13,-0.493,1.435,1.620,-4.6,13.9,8.9
H14,-0.883,1.626,-0.694,59.9,-54.6,10.9
H15,0.991,1.470,-1.083,-39.3,-26.0,33.1
H16,0.947,-0.866,-1.211,-13.6,14.7,28.3
H17,-1.140,-2.018,-1.061,-8.1,-44.8,-9.9
H18,-2.730,-0.922,-2.744,29.2,14.3,37.5
H19,-1.847,0.623,-2.454,7.5,19.6,6.4
H20,0.920,-1.920,0.795,95.0,-165.9,-10.7
H21,-0.552,-1.286,1.330,22.4,1.7,6.7

# C=C[C@H]([SiH3])C[C@H](C=C)P(C)C

Energy above the relaxed shape: 23.4 kcal/mol

atom,x (Å),y (Å),z (Å),Fx (kcal/mol/Å),Fy (kcal/mol/Å),Fz (kcal/mol/Å)
C1,0.587,1.730,2.570,0.4,-0.4,-1.6
C2,-0.219,1.702,1.507,-1.4,2.8,-1.0
C3,0.220,1.869,0.085,2.5,-35.8,3.6
Si4,-0.456,3.342,-0.694,56.3,99.7,70.6
C5,-0.337,0.754,-0.813,4.2,-16.5,3.9
C6,0.174,-0.639,-0.417,-0.6,-2.9,-2.5
C7,1.655,-0.734,-0.603,-0.4,0.9,-0.4
C8,2.525,-1.024,0.365,-0.3,0.0,0.6
P9,-0.662,-1.943,-1.451,0.3,-0.8,0.2
C10,-2.345,-1.882,-0.711,0.3,1.4,-0.1
C11,-0.049,-3.443,-0.587,0.5,-0.2,-0.9
H12,1.657,1.857,2.459,-0.6,0.5,-0.1
H13,0.196,1.631,3.573,0.1,-0.4,-0.7
H14,-1.286,1.567,1.660,-0.6,0.0,0.4
H15,1.314,1.846,0.049,-2.6,4.8,-2.7
H16,-1.801,3.664,-0.412,-33.7,-5.7,-2.8
H17,0.033,3.718,-1.962,3.2,-4.7,-34.5
H18,0.298,4.632,0.253,-25.4,-40.3,-31.8
H19,-1.429,0.771,-0.764,-1.5,-0.9,0.2
H20,-0.068,0.943,-1.856,0.5,-0.9,-1.0
H21,-0.066,-0.827,0.635,-0.3,0.6,0.3
H22,2.021,-0.550,-1.609,0.0,0.0,-0.1
H23,3.586,-1.084,0.167,0.0,0.0,0.0
H24,2.192,-1.203,1.380,0.1,0.0,-0.4
H25,-2.881,-0.994,-1.045,0.2,-0.6,0.2
H26,-2.904,-2.752,-1.052,-0.5,-0.6,-0.2
H27,-2.308,-1.892,0.380,-0.1,0.0,0.1
H28,1.006,-3.593,-0.809,-0.5,0.1,0.2
H29,-0.177,-3.370,0.495,-0.1,0.1,0.3
H30,-0.601,-4.310,-0.951,0.1,0.0,0.1

# CCC=C=CCB(O)O

Energy above the relaxed shape: 9.0 kcal/mol

atom,x (Å),y (Å),z (Å),Fx (kcal/mol/Å),Fy (kcal/mol/Å),Fz (kcal/mol/Å)
C1,2.214,0.314,0.406,46.6,-22.9,28.1
C2,2.175,-1.108,1.025,6.5,8.3,-26.5
C3,0.791,-1.607,1.217,-41.9,44.3,-15.2
C4,-0.320,-0.897,0.945,59.4,-44.8,17.1
C5,-1.445,-0.309,0.728,-28.5,46.5,5.1
C6,-2.135,-0.154,-0.600,13.8,-22.1,-8.6
B7,-1.712,1.150,-1.424,-56.4,-40.7,-5.6
O8,-0.617,1.838,-1.214,39.6,24.5,11.0
O9,-2.577,1.472,-2.429,21.2,47.5,-25.5
H10,3.280,0.594,0.280,-14.5,2.8,5.3
H11,1.800,0.354,-0.552,-19.0,-4.5,-35.0
H12,1.710,1.029,1.028,-2.5,7.7,9.9
H13,2.702,-1.120,1.977,2.3,0.5,1.3
H14,2.692,-1.844,0.357,-4.5,15.9,11.4
H15,0.686,-2.586,1.582,-6.4,-27.4,10.6
H16,-1.848,0.362,1.522,6.1,-16.5,-8.5
H17,-3.207,-0.224,-0.454,-4.0,4.0,-3.0
H18,-1.858,-1.033,-1.235,-4.9,14.4,7.0
H19,-0.148,1.484,-0.455,5.1,1.2,1.1
H20,-2.235,2.289,-2.910,-18.1,-38.7,20.1

# CC(=O)[C@H]1C[C@@H]1/C=C/C=O

Energy above the relaxed shape: 150.7 kcal/mol

atom,x (Å),y (Å),z (Å),Fx (kcal/mol/Å),Fy (kcal/mol/Å),Fz (kcal/mol/Å)
C1,0.791,-3.135,0.061,137.5,21.2,-224.8
C2,0.417,-1.906,-0.972,-62.3,-121.5,-42.7
O3,0.011,-2.341,-2.139,46.3,77.6,109.4
C4,0.403,-0.529,-0.359,66.1,-215.9,97.7
C5,0.823,0.477,-1.166,237.6,49.4,-180.4
C6,-0.413,0.415,-0.826,-348.3,48.0,-141.0
C7,-1.218,1.386,-0.178,156.1,24.8,162.0
C8,-0.614,1.880,1.031,-23.1,16.7,-90.7
C9,-1.256,2.975,1.766,-48.7,-156.9,-146.2
O10,-0.792,3.485,2.633,144.0,143.7,213.9
H11,1.885,-2.870,0.366,-36.2,-21.7,-14.1
H12,0.325,-3.274,0.860,-106.2,-12.5,153.3
H13,0.711,-4.142,-0.645,12.7,62.1,45.5
H14,0.776,-0.618,0.634,-7.0,10.1,18.9
H15,1.549,1.177,-0.981,28.3,40.1,32.0
H16,1.074,0.057,-2.162,-5.1,15.5,6.7
H17,-1.097,0.066,-1.863,38.7,7.6,69.4
H18,-2.187,1.490,-0.218,-114.3,13.3,-24.2
H19,0.464,1.840,1.236,-9.5,-12.0,-3.1
H20,-2.246,3.100,1.703,-106.7,10.3,-41.7

# NC[SiH2]OCCc1ccccc1

Energy above the relaxed shape: 52.8 kcal/mol

atom,x (Å),y (Å),z (Å),Fx (kcal/mol/Å),Fy (kcal/mol/Å),Fz (kcal/mol/Å)
N1,-1.699,-0.867,0.882,-24.1,25.4,29.7
C2,-1.737,-1.944,-0.112,118.7,130.9,-21.6
Si3,-0.124,-2.781,0.012,47.2,-33.8,-17.8
O4,1.265,-1.848,-0.181,-57.3,-9.2,-1.7
C5,1.724,-1.029,0.875,160.1,-45.1,-107.8
C6,2.216,0.288,0.291,18.0,12.4,-18.9
C7,1.019,1.136,-0.093,22.8,-65.8,-134.0
C8,0.419,0.987,-1.442,28.5,-5.7,59.7
C9,-0.739,1.703,-1.739,63.0,-70.2,-54.5
C10,-1.222,2.516,-0.809,-98.5,108.3,36.5
C11,-0.687,2.792,0.465,3.7,-33.7,-40.4
C12,0.455,1.991,0.702,-25.7,89.2,136.5
H13,-2.625,-0.472,1.132,17.6,-16.5,-9.0
H14,-1.166,-0.039,0.614,0.5,-13.7,-7.5
H15,-1.875,-1.535,-1.088,-6.2,0.5,-24.4
H16,-2.413,-2.578,0.077,-123.1,-108.9,36.3
H17,0.038,-3.506,1.318,-5.7,7.0,-6.8
H18,-0.033,-3.814,-1.134,-0.8,16.1,17.3
H19,1.140,-0.866,1.641,-77.4,9.4,90.8
H20,2.705,-1.606,1.121,-36.6,26.0,16.5
H21,2.818,0.785,1.081,-9.3,-1.4,-9.4
H22,2.947,0.128,-0.611,-35.7,1.9,37.2
H23,0.929,0.257,-2.058,-8.4,4.5,-10.0
H24,-1.138,1.559,-2.750,-5.8,8.5,14.7
H25,-2.147,3.114,-1.162,32.6,-20.4,21.1
H26,-1.149,3.509,1.166,12.7,-15.4,-12.2
H27,0.935,2.103,1.714,-11.0,-0.1,-20.4